Heats of reaction, calculated (isolated molecules, 298.15 K, ±0.8 kcal/mol)

reaction                                                                                                         type                                                             reaction enthalpy (kcal/mol)  Gibbs energy of reaction (kcal/mol)
NCOC(=O)OC(Cl)c1ccc(N)cc1 + Cl = NCOC(=O)OCc1ccc(N)cc1 + ClCl                                                    reverse of the chlorination of a saturated carbon                27.8                          27.9
NCOC(=O)O + Nc1ccc(CO)cc1 = NCOC(=O)OCc1ccc(N)cc1 + O                                                            reverse of the hydrolysis of the C(=O)-O bond                    -6.0                          -3.1
NCOC(=O)OCc1ccc(N)cc1[N+](=O)[O-] + O = NCOC(=O)OCc1ccc(N)cc1 + O[N+](=O)[O-]                                    reverse of the nitration of the aromatic ring with nitric acid   25.7                          24.5
Nc1ccc(COC(=O)OC(N)Cl)cc1 + Cl = NCOC(=O)OCc1ccc(N)cc1 + ClCl                                                    reverse of the chlorination of a saturated carbon                28.4                          27.9
Nc1ccc(C(Cl)OC(=O)OC[SiH3])cc1 + Cl = Nc1ccc(COC(=O)OC[SiH3])cc1 + ClCl                                          reverse of the chlorination of a saturated carbon                28.7                          28.3
Nc1ccc(COC(=O)OC[SiH3])c([N+](=O)[O-])c1 + O = Nc1ccc(COC(=O)OC[SiH3])cc1 + O[N+](=O)[O-]                        reverse of the nitration of the aromatic ring with nitric acid   27.5                          25.6
Nc1ccc(COC(=O)OC[SiH3])cc1Cl + Cl = Nc1ccc(COC(=O)OC[SiH3])cc1 + ClCl                                            reverse of the chlorination of the aromatic ring                 30.4                          29.5
Nc1ccc(COC(=O)O)cc1 + OC[SiH3] = Nc1ccc(COC(=O)OC[SiH3])cc1 + O                                                  reverse of the hydrolysis of the C(=O)-O bond                    -4.6                          -2.8
O=C(O)CCOC(=O)OCOc1ccc(Cl)cc1 + Cl = O=C(O)CCOC(=O)OCOc1ccccc1 + ClCl                                            reverse of the chlorination of the aromatic ring                 27.6                          27.1
O=C(O)CCOC(=O)OC(Cl)Oc1ccccc1 + Cl = O=C(O)CCOC(=O)OCOc1ccccc1 + ClCl                                            reverse of the chlorination of a saturated carbon                27.9                          27.3
O=C(O)CC(Cl)OC(=O)OCOc1ccccc1 + Cl = O=C(O)CCOC(=O)OCOc1ccccc1 + ClCl                                            reverse of the chlorination of a saturated carbon                28.8                          27.8
O=C(O)CCOC(=O)OCOc1ccccc1[N+](=O)[O-] + O = O=C(O)CCOC(=O)OCOc1ccccc1 + O[N+](=O)[O-]                            reverse of the nitration of the aromatic ring with nitric acid   22.5                          21.3
CCOC(=O)OCC1CC1 + O=CO = O=C(O)COC(=O)OCC1CC1 + C                                                                reverse of the exchange of groups with methane                   -5.5                          -3.1
COC(=O)COC(=O)OCC1CC1 + O = O=C(O)COC(=O)OCC1CC1 + CO                                                            reverse of the esterification with methanol                      4.9                           3.7
O=C(OCC1CC1)OC(Cl)C(=O)O + Cl = O=C(O)COC(=O)OCC1CC1 + ClCl                                                      reverse of the chlorination of a saturated carbon                23.8                          23.3
CCCCOC(=O)OCC(=O)O = O=C(O)COC(=O)OCC1CC1 + [H][H]                                                               reverse of the opening of the three-membered ring with hydrogen  35.9                          28.1
O=C(O)COC(=O)O + OCCl = O=C(O)COC(=O)OCCl + O                                                                    reverse of the hydrolysis of the C(=O)-O bond                    0.6                           2.1
CCOC(=O)OCCl + O=CO = O=C(O)COC(=O)OCCl + C                                                                      reverse of the exchange of groups with methane                   -4.0                          -1.8
O=C(O)COC(=O)OCO + Cl = O=C(O)COC(=O)OCCl + O                                                                    reverse of the exchange of chlorine for hydroxyl                 4.1                           3.1
O=C(O)COC(=O)OC(Cl)Cl + Cl = O=C(O)COC(=O)OCCl + ClCl                                                            reverse of the chlorination of a saturated carbon                25.6                          24.7
COC(=O)OCc1ccc([N+](=O)[O-])cc1 + O=C=O = O=C(O)COC(=O)OCc1ccc([N+](=O)[O-])cc1                                  reverse of the loss of carbon dioxide                            8.2                           19.6
CC(=O)O + COC(=O)OCc1ccc([N+](=O)[O-])cc1 = O=C(O)COC(=O)OCc1ccc([N+](=O)[O-])cc1 + C                            reverse of the exchange of groups with methane                   -0.9                          2.5
O=C(O)COC(=O)OCc1ccc([N+](=O)[O-])c(Cl)c1 + Cl = O=C(O)COC(=O)OCc1ccc([N+](=O)[O-])cc1 + ClCl                    reverse of the chlorination of the aromatic ring                 21.0                          20.3
O=C(O)COC(=O)OCc1ccc([N+](=O)[O-])c([N+](=O)[O-])c1 + O = O=C(O)COC(=O)OCc1ccc([N+](=O)[O-])cc1 + O[N+](=O)[O-]  reverse of the nitration of the aromatic ring with nitric acid   18.1                          16.1
O=C(OCCl)OCOc1ccccc1 + Br = O=C(OCBr)OCOc1ccccc1 + Cl                                                            reverse of the exchange of bromine for chlorine                  -2.5                          -2.3
O=C(OCOc1ccccc1)OC(Cl)Br + Cl = O=C(OCBr)OCOc1ccccc1 + ClCl                                                      reverse of the chlorination of a saturated carbon                24.1                          23.3
O=C(O)OCOc1ccccc1 + OCBr = O=C(OCBr)OCOc1ccccc1 + O                                                              reverse of the hydrolysis of the C(=O)-O bond                    -0.4                          1.7
NCOC(=O)OCOc1ccccc1 + Br = O=C(OCBr)OCOc1ccccc1 + N                                                              reverse of the exchange of bromine for amino                     3.3                           3.3
O=C(OCBr)OCc1occc1[N+](=O)[O-] + O = O=C(OCBr)OCc1ccco1 + O[N+](=O)[O-]                                          reverse of the nitration of the aromatic ring with nitric acid   25.4                          23.7
O=C(O)OCBr + OCc1ccco1 = O=C(OCBr)OCc1ccco1 + O                                                                  reverse of the hydrolysis of the C(=O)-O bond                    -4.3                          -2.0
COC(=O)OCBr + Cc1ccco1 = O=C(OCBr)OCc1ccco1 + C                                                                  reverse of the exchange of groups with methane                   -2.8                          0.3
O=C(O)OCc1ccco1 + OCBr = O=C(OCBr)OCc1ccco1 + O                                                                  reverse of the hydrolysis of the C(=O)-O bond                    -0.5                          1.4